**Calculated reaction enthalpies from bond strengths (gas phase, 298.15 K, bond dissociation enthalpies in kJ/mol, machine-learned potential, ±2 kJ/mol)**

C#CC1CCN(CN)C1 + hydrogen sulfide, S -> NCS + C#CC1CCNC1: ΔH 14 kJ/mol
  broken: C-N in C#CC1CCN(CN)C1 308, S-H in hydrogen sulfide, S 380
  formed: C-S in NCS 289, N-H in C#CC1CCNC1 385